# Calculated bond lengths and angles (isolated molecules, atoms numbered as in the SMILES, hydrogens last)

## CC(=O)[C@]1(N)N(C)CCN1C#N

bond	length (Å)
C1-C2	1.500
C2=O3	1.210
C2-C4	1.544
C4-N5	1.425
C4-N6	1.477
N6-C7	1.449
N6-C8	1.454
C8-C9	1.514
C9-N10	1.458
N10-C11	1.327
C11#N12	1.163
N10-C4	1.460

angle	value (degrees)
C1-C2-O3	123.4
C1-C2-C4	117.7
O3-C2-C4	118.8
C2-C4-N5	108.0
C2-C4-N6	103.9
C2-C4-N10	114.5
N5-C4-N6	120.3
N5-C4-N10	109.9
N6-C4-N10	100.3
C4-N6-C7	114.8
C4-N6-C8	107.7
C7-N6-C8	114.8
N6-C8-C9	101.8
C8-C9-N10	100.0

## CC(=O)[C@]1(N)S[C@]2([Si](C)(C)CCl)CC[C@@H]2[C@H]([N+](=O)[O-])[C@@H]1Br

bond	length (Å)
C1-C2	1.498
C2=O3	1.209
C2-C4	1.562
C4-N5	1.462
C4-S6	1.809
S6-C7	1.830
C7-Si8	1.897
Si8-C9	1.865
Si8-C10	1.866
Si8-C11	1.886
C11-Cl12	1.800
C7-C13	1.570
C13-C14	1.541
C14-C15	1.542
C15-C16	1.511
C16-N17	1.511
N17=O18	1.220
N17-O19	1.219
C16-C20	1.520
C20-Br21	1.950
C20-C4	1.536
C15-C7	1.561

angle	value (degrees)
C1-C2-O3	122.7
C1-C2-C4	121.2
O3-C2-C4	116.0
C2-C4-N5	109.6
C2-C4-S6	110.0
C2-C4-C20	107.5
N5-C4-S6	110.5
N5-C4-C20	106.0
S6-C4-C20	113.0
C4-S6-C7	103.7
S6-C7-Si8	114.7
S6-C7-C13	104.6
S6-C7-C15	111.1
Si8-C7-C13	115.9

## CC(=O)[C@]1(N)S[C@@]2([Si](C)(C)CCl)CC[C@H]2[C@H]([N+](=O)[O-])[C@@H]1Br

bond	length (Å)
C1-C2	1.498
C2=O3	1.209
C2-C4	1.560
C4-N5	1.463
C4-S6	1.810
S6-C7	1.811
C7-Si8	1.907
Si8-C9	1.863
Si8-C10	1.863
Si8-C11	1.886
C11-Cl12	1.796
C7-C13	1.554
C13-C14	1.545
C14-C15	1.547
C15-C16	1.513
C16-N17	1.516
N17=O18	1.220
N17-O19	1.219
C16-C20	1.512
C20-Br21	1.947
C20-C4	1.537
C15-C7	1.567

angle	value (degrees)
C1-C2-O3	122.6
C1-C2-C4	121.4
O3-C2-C4	116.0
C2-C4-N5	109.9
C2-C4-S6	110.4
C2-C4-C20	107.3
N5-C4-S6	110.5
N5-C4-C20	105.9
S6-C4-C20	112.7
C4-S6-C7	104.6
S6-C7-Si8	103.1
S6-C7-C13	120.5
S6-C7-C15	120.0
Si8-C7-C13	114.9